**Geometry, calculated (isolated molecules, Å, at the energy minimum)**

12
C3H7FO
H -0.917 -0.648 -1.178
H 0.701 -0.440 1.388
H 2.011 1.248 0.189
O -1.672 0.141 0.590
H -1.015 -1.785 0.179
C 0.615 -0.395 0.301
F 1.028 1.028 -1.548
C 1.012 0.987 -0.155
H -2.564 0.007 0.268
H 1.305 -1.126 -0.121
C -0.801 -0.750 -0.097
H 0.297 1.733 0.184

Structure: OCCCF